## Electron affinities of radicals (calculated, gas phase, 298.15 K, from a machine-learned potential, ±2 kJ/mol)

radical: anion; electron affinity (kJ/mol)
CC(C[NH])C1CCC1: CC(C[NH-])C1CCC1; 76.0
Cc1ccc(COCO[CH]C(N)=O)cc1: Cc1ccc(COCO[CH-]C(N)=O)cc1; 126.7
CSc1cc(C#CCC[O])ccc1O: CSc1cc(C#CCC[O-])ccc1O; 210.2
C#Cc1cc([S])[nH]n1: C#Cc1cc([S-])[nH]n1; 264.2
CSc1cc(C#CCCO)ccc1[O]: CSc1cc(C#CCCO)ccc1[O-]; 264.2
C#CC1=N[N]C(S)=C1: C#Cc1cc(S)[n-]n1; 298.4
Cc1ccc(COCOCC([NH])=O)cc1: Cc1ccc(COCOCC([NH-])=O)cc1; 298.5
[C]#Cc1cc(S)[nH]n1: [C-]#Cc1cc(S)[nH]n1; 309.9
O=C(O)[CH]C=CC(=O)CC(=O)O: O=C(O)[CH-]C=CC(=O)CC(=O)O; 324.3
O=C(O)[CH]C(=O)C=CCC(=O)O: O=C(O)[CH-]C(=O)C=CCC(=O)O; 336.4
[O]C(=O)CC(=O)C=CCC(=O)O: O=C([O-])CC(=O)C=CCC(=O)O; 412.4
[O]C(=O)CC=CC(=O)CC(=O)O: O=C([O-])CC=CC(=O)CC(=O)O; 412.5